Computed positions (Å), relaxed molecules. Atoms in no particular order

atom	x (Å)	y (Å)	z (Å)
H1	0.603	-0.569	1.872
H2	-2.659	0.103	1.587
C3	2.101	-2.272	-2.020
C4	-1.220	4.508	-1.251
H5	3.626	-3.779	-1.903
O6	-0.807	-2.824	2.146
C7	2.932	-3.162	-1.350
C8	0.311	1.751	0.870
H9	2.148	-2.193	-3.097
H10	0.571	-0.786	-1.846
C11	-0.234	0.597	0.308
C12	1.206	-1.478	-1.313
H13	0.424	3.888	0.828
C14	0.164	-0.738	0.887
H15	1.910	-2.545	1.820
C16	-1.443	1.994	-1.250
C17	-1.123	0.733	-0.761
H18	-3.155	-1.344	2.517
H19	-2.138	2.080	-2.075
S20	-1.266	-1.784	1.271
H21	-1.581	-0.145	-1.195
C22	1.136	-1.566	0.075
C23	-0.011	3.008	0.373
H24	-1.777	-0.361	3.081
H25	0.996	1.666	1.703
C26	-0.892	3.151	-0.698
C27	-2.319	-0.718	2.210
C28	1.972	-2.461	0.744
H29	-2.189	4.505	-1.746
O30	-1.945	-2.129	0.054
C31	2.865	-3.254	0.036
H32	3.507	-3.944	0.567
H33	-0.474	4.815	-1.984
H34	-1.239	5.259	-0.464

Bonds of each atom but hydrogen, with their lengths:
C3: C7 1.390, H9 1.081, C12 1.390
C4: C26 1.502, H29 1.088, H33 1.090, H34 1.088
O6: S20 1.435
C7: C3 1.390, H5 1.081, C31 1.391
C8: C11 1.394, C23 1.390, H25 1.082
C11: C8 1.394, C14 1.509, C17 1.397
C12: C3 1.390, H10 1.080, C22 1.393
C14: H1 1.092, C11 1.509, S20 1.813, C22 1.513
C16: C17 1.390, H19 1.082, C26 1.395
C17: C11 1.397, C16 1.390, H21 1.081
S20: O6 1.435, C14 1.813, C27 1.768, O30 1.436
C22: C12 1.393, C14 1.513, C28 1.396
C23: C8 1.390, H13 1.082, C26 1.394
C26: C4 1.502, C16 1.395, C23 1.394
C27: H2 1.085, H18 1.089, S20 1.768, H24 1.086
C28: H15 1.081, C22 1.396, C31 1.388
O30: S20 1.436
C31: C7 1.391, C28 1.388, H32 1.082

Double bonds: O6=S20, S20=O30
Aromatic bonds: C3:C7, C3:C12, C7:C31, C8:C11, C8:C23, C11:C17, C12:C22, C16:C17, C16:C26, C22:C28, C23:C26, C28:C31

C14 [C@H]: H1, C22, S20 anticlockwise seen from C11

SMILES: Cc1ccc([C@H](c2ccccc2)S(C)(=O)=O)cc1

Atoms in the order of the SMILES: C4, C26, C23, C8, C11, C14, C22, C28, C31, C7, C3, C12, S20, C27, O30, O6, C17, C16


atom	x (Å)	y (Å)	z (Å)
H1	-0.934	-1.440	-0.086
H2	3.458	-0.870	0.612
H3	-0.598	2.138	-1.463
C4	-0.276	1.951	-0.441
F5	-2.403	0.635	-2.127
H6	-1.053	2.294	0.240
H7	0.777	0.140	-0.902
P8	1.511	-0.774	1.461
O9	1.715	-0.584	3.012
O10	2.832	-0.176	0.834
O11	1.186	-2.130	1.035
H12	-2.019	-0.095	0.303
H13	0.633	2.515	-0.249
C14	-1.791	-0.500	-1.756
F15	-0.842	-0.745	-2.670
O16	0.460	0.345	1.137
C17	-1.224	-0.428	-0.364
F18	-2.698	-1.476	-1.851
H19	1.279	-1.285	3.503
C20	-0.011	0.481	-0.228

Bonds of each atom but hydrogen, with their lengths:
C4: H3 1.088, H6 1.089, H13 1.087, C20 1.509
F5: C14 1.342
P8: O9 1.576, O10 1.580, O11 1.458, O16 1.569
O9: P8 1.576, H19 0.961
O10: H2 0.961, P8 1.580
O11: P8 1.458
C14: F5 1.342, F15 1.340, C17 1.505, F18 1.336
F15: C14 1.340
O16: P8 1.569, C20 1.450
C17: H1 1.089, H12 1.090, C14 1.505, C20 1.522
F18: C14 1.336
C20: C4 1.509, H7 1.092, O16 1.450, C17 1.522

Double bond: P8=O11

C20 [C@H]: H7, C17, O16 anticlockwise seen from C4

SMILES: C[C@H](CC(F)(F)F)OP(=O)(O)O

Atoms in the order of the SMILES: C4, C20, C17, C14, F5, F15, F18, O16, P8, O11, O10, O9


atom	x (Å)	y (Å)	z (Å)
H1	1.244	0.889	0.784
H2	0.029	5.599	3.627
H3	-0.330	-2.942	0.726
C4	-0.408	-2.164	-0.021
H5	1.062	-3.878	-2.415
C6	-0.736	-0.871	0.375
C7	-0.848	0.144	-0.573
C8	-0.543	2.139	0.596
H9	-0.640	-4.312	-2.370
C10	-0.176	-2.473	-1.358
H11	-0.921	-0.647	1.417
H12	-0.129	-1.664	-3.345
H13	0.354	-4.511	-0.929
C14	1.384	2.532	2.080
H15	2.364	2.234	2.429
H16	-0.760	0.623	-2.657
C17	0.841	3.714	2.658
H18	-0.933	3.114	0.875
C19	0.757	1.781	1.154
C20	0.170	-3.870	-1.789
N21	-1.250	1.449	-0.220
C22	-0.646	-0.160	-1.920
C23	0.413	4.718	3.176
C24	-0.298	-1.447	-2.298

Bonds of each atom but hydrogen, with their lengths:
C4: H3 1.081, C6 1.391, C10 1.392
C6: C4 1.391, C7 1.393, H11 1.082
C7: C6 1.393, N21 1.410, C22 1.396
C8: H18 1.087, C19 1.459, N21 1.281
C10: C4 1.392, C20 1.502, C24 1.397
C14: H15 1.082, C17 1.423, C19 1.347
C17: C14 1.423, C23 1.208
C19: H1 1.082, C8 1.459, C14 1.347
C20: H5 1.090, H9 1.090, C10 1.502, H13 1.088
N21: C7 1.410, C8 1.281
C22: C7 1.396, H16 1.081, C24 1.386
C23: H2 1.062, C17 1.208
C24: C10 1.397, H12 1.083, C22 1.386

Double bonds: C8=N21, C14=C19
Triple bond: C17#C23
Aromatic bonds: C4:C6, C4:C10, C6:C7, C7:C22, C10:C24, C22:C24

C14=C19 Z: C17 and C8 on the same side
C8=N21 Z: C19 and C7 on the same side

SMILES: C#C/C=C\C=N/c1ccc(C)cc1

Atoms in the order of the SMILES: C23, C17, C14, C19, C8, N21, C7, C22, C24, C10, C20, C4, C6


atom	x (Å)	y (Å)	z (Å)
C1	0.370	-1.288	0.537
H2	-1.648	0.619	-1.877
S3	0.148	1.888	-1.001
H4	0.133	1.555	-3.364
H5	-2.926	0.093	0.147
C6	-1.799	1.425	1.306
C7	-2.020	0.681	0.222
H8	1.525	-1.514	2.837
H9	0.344	-0.411	1.170
C10	1.593	-2.456	2.263
H11	1.033	-3.307	0.327
C12	0.881	1.462	-2.577
H13	1.284	0.453	-2.522
O14	1.177	1.607	0.030
C15	-1.089	0.529	-0.942
H16	-2.536	1.457	2.096
H17	1.679	2.183	-2.734
S18	-0.377	-1.136	-1.025
O19	2.144	-3.430	2.728
H20	-0.895	2.003	1.441
C21	0.976	-2.416	0.939

Bonds of each atom but hydrogen, with their lengths:
C1: H9 1.082, S18 1.738, C21 1.342
S3: C12 1.790, O14 1.483, C15 1.839
C6: C7 1.333, H16 1.081, H20 1.081
C7: H5 1.083, C6 1.333, C15 1.498
C10: H8 1.105, O19 1.212, C21 1.461
C12: S3 1.790, H4 1.090, H13 1.088, H17 1.087
O14: S3 1.483
C15: H2 1.093, S3 1.839, C7 1.498, S18 1.813
S18: C1 1.738, C15 1.813
O19: C10 1.212
C21: C1 1.342, C10 1.461, H11 1.082

Double bonds: C1=C21, S3=O14, C6=C7, C10=O19

C15 [C@H]: H2, S18, S3 anticlockwise seen from C7
C1=C21 E: S18 and C10 on opposite sides

SMILES: C=C[C@H](S/C=C/C=O)[S@](C)=O

Atoms in the order of the SMILES: C6, C7, C15, S18, C1, C21, C10, O19, S3, C12, O14


atom	x (Å)	y (Å)	z (Å)
C1	0.683	-0.086	-0.041
C2	-2.024	0.377	0.146
Cl3	2.594	-1.019	-1.723
C4	-1.577	-0.925	-0.019
H5	2.706	0.621	-0.071
C6	2.157	-0.310	-0.149
H7	0.161	-2.158	-0.240
H8	-2.291	-1.734	-0.071
H9	-1.553	2.449	0.355
H10	0.899	2.037	0.182
F11	-3.342	0.597	0.235
C12	-1.161	1.452	0.223
Cl13	2.757	-1.358	1.160
C14	0.205	1.209	0.127
C15	-0.214	-1.151	-0.113

Bonds of each atom but hydrogen, with their lengths:
C1: C6 1.495, C14 1.391, C15 1.394
C2: C4 1.386, F11 1.339, C12 1.381
Cl3: C6 1.781
C4: C2 1.386, H8 1.080, C15 1.385
C6: C1 1.495, Cl3 1.781, H5 1.084, Cl13 1.781
F11: C2 1.339
C12: C2 1.381, H9 1.079, C14 1.391
Cl13: C6 1.781
C14: C1 1.391, H10 1.082, C12 1.391
C15: C1 1.394, C4 1.385, H7 1.082

Aromatic bonds: C1:C14, C1:C15, C2:C4, C2:C12, C4:C15, C12:C14

SMILES: Fc1ccc(C(Cl)Cl)cc1

Atoms in the order of the SMILES: F11, C2, C4, C15, C1, C6, Cl13, Cl3, C14, C12


atom	x (Å)	y (Å)	z (Å)
H1	-1.656	0.886	-1.608
H2	-0.434	0.685	-2.861
C3	0.154	1.907	-1.222
C4	-0.038	-2.067	0.616
O5	0.898	1.823	-0.273
H6	-1.302	-0.685	2.553
H7	0.289	4.034	-1.351
O8	1.631	-3.006	2.419
N9	-0.125	-0.539	-1.215
H10	-0.802	-2.641	1.136
H11	2.099	-0.164	0.332
C12	-0.568	-0.848	-0.067
H13	3.317	-0.834	1.462
S14	1.190	-1.684	1.919
O15	-1.474	-0.066	0.569
C16	-0.091	3.207	-1.941
H17	-2.711	0.294	2.110
C18	-2.059	-0.512	1.791
C19	2.463	-1.063	0.828
H20	0.466	-2.698	-0.111
H21	0.427	3.184	-2.902
H22	-2.651	-1.413	1.634
C23	-0.589	0.703	-1.782
H24	2.719	-1.843	0.112
H25	-1.153	3.344	-2.148

Bonds of each atom but hydrogen, with their lengths:
C3: O5 1.209, C16 1.506, C23 1.522
C4: H10 1.088, C12 1.494, S14 1.831, H20 1.087
O5: C3 1.209
O8: S14 1.481
N9: C12 1.269, C23 1.442
C12: C4 1.494, N9 1.269, O15 1.355
S14: C4 1.831, O8 1.481, C19 1.788
O15: C12 1.355, C18 1.426
C16: C3 1.506, H7 1.085, H21 1.092, H25 1.091
C18: H6 1.088, O15 1.426, H17 1.085, H22 1.089
C19: H11 1.089, H13 1.088, S14 1.788, H24 1.089
C23: H1 1.096, H2 1.090, C3 1.522, N9 1.442

Double bonds: C3=O5, O8=S14, N9=C12

C12=N9 Z: O15 and C23 on the same side

SMILES: CO/C(C[S@](C)=O)=N\CC(C)=O

Atoms in the order of the SMILES: C18, O15, C12, C4, S14, C19, O8, N9, C23, C3, C16, O5